# Computed geometry and vibrations (isolated molecules, Å, at the energy minimum)

## Cc1cc(CO)sc1OCNN[C@@H](C)n1ncnn1, C10H16N6O2S

35
Cc1cc(CO)sc1OCNN[C@@H](C)n1ncnn1 C10H16N6O2S
H -0.517 -0.647 3.303
N 4.485 0.086 -2.817
H -6.127 1.033 0.683
H 2.838 -0.782 -5.362
H 1.146 0.813 -1.913
H 4.644 -2.307 -0.787
N 3.423 -0.525 -2.341
H -5.209 2.967 1.760
C -5.163 1.933 2.113
N 1.396 0.788 -0.928
H 0.602 1.183 0.924
H 2.986 -2.866 -1.037
N 2.593 -0.974 -3.268
H 1.231 -1.221 -0.969
N 1.822 -0.510 -0.548
C -1.937 -0.038 1.817
H -1.449 -1.967 2.609
H 3.487 -2.273 0.557
O -0.823 0.342 -0.319
C -1.814 0.544 0.588
H -3.426 0.068 3.454
H 0.031 2.230 -0.417
C -3.844 1.325 1.764
C 3.606 -2.138 -0.515
N 4.374 0.050 -4.127
C -3.118 0.417 2.478
C 0.314 1.218 -0.125
C 3.220 -0.595 -4.376
H -5.275 1.943 3.195
O -6.272 1.191 1.619
C -0.959 -1.021 2.380
H 3.807 0.023 -0.415
H -0.157 -1.213 1.669
C 3.189 -0.732 -0.893
S -3.100 1.653 0.242

Frequencies (harmonic, cm-1): 16, 18, 23, 33, 49, 58, 85, 91, 117, 134, 162, 190, 213, 216, 218, 248, 254, 282, 314, 319, 365, 398, 424, 459, 512, 535, 549, 598, 626, 656, 689, 701, 716, 727, 778, 814, 857, 896, 898, 946, 953, 966, 994, 1020, 1025, 1029, 1040, 1043, 1063, 1070, 1137, 1152, 1166, 1183, 1191, 1204, 1221, 1233, 1244, 1266, 1270, 1300, 1316, 1348, 1359, 1360, 1398, 1405, 1413, 1417, 1420, 1435, 1487, 1491, 1497, 1499, 1502, 1505, 1511, 1512, 1538, 1557, 1632, 3028, 3038, 3054, 3055, 3102, 3111, 3120, 3124, 3130, 3142, 3156, 3197, 3293, 3466, 3481, 3833
Zero-point energy: 7.618 eV
Entropy at 298.15 K (vibrations below 60 cm^-1 counted as 60): 612.5 J/(mol K)
Rotational constants (GHz): 0.987, 0.119, 0.111

## O=C(O)Cc1nccc(C(F)F)n1, C7H6F2N2O2

19
O=C(O)Cc1nccc(C(F)F)n1 C7H6F2N2O2
H -2.843 -0.090 -1.416
H -2.335 0.529 2.255
C 1.901 0.210 -0.819
C -2.885 0.428 -0.461
N -0.494 0.336 -0.549
H 2.752 0.728 -0.381
C -0.174 0.503 2.143
H 1.707 0.629 -1.805
N 0.910 0.436 1.370
F -3.842 -0.136 0.315
O 1.684 -2.179 -0.532
H -0.001 0.571 3.209
C 2.273 -1.241 -0.994
C -1.460 0.486 1.626
C 0.696 0.348 0.057
F -3.259 1.714 -0.681
C -1.558 0.408 0.247
H 3.552 -2.313 -1.827
O 3.377 -1.366 -1.756

Frequencies (harmonic, cm-1): 20, 26, 44, 83, 128, 188, 226, 297, 337, 356, 415, 451, 517, 567, 598, 635, 655, 680, 711, 817, 846, 871, 904, 939, 974, 1012, 1014, 1105, 1114, 1150, 1164, 1192, 1226, 1283, 1306, 1339, 1374, 1389, 1407, 1443, 1475, 1496, 1622, 1633, 1823, 3086, 3132, 3143, 3186, 3231, 3770
Zero-point energy: 3.620 eV
Entropy at 298.15 K (vibrations below 60 cm^-1 counted as 60): 449.7 J/(mol K)
Rotational constants (GHz): 1.644, 0.409, 0.377

## Cc1ccc([C@@H]2C[C@@H]2/C=C/P(C)C)cc1, C14H19P

34
Cc1ccc([C@@H]2C[C@@H]2/C=C/P(C)C)cc1 C14H19P
H 2.126 3.892 3.525
H -4.869 -2.158 -0.396
C -2.513 -0.994 -0.953
H 2.512 0.655 -1.818
P 0.967 2.348 2.055
H -0.364 4.367 2.289
C 2.409 -1.493 -1.270
C -1.267 -0.615 -1.433
H 3.264 -1.732 -1.884
C 2.423 3.292 2.666
H -1.121 0.382 -1.827
H 2.831 3.952 1.898
H 0.424 -3.480 -0.856
C 1.973 -0.047 -1.196
H -4.219 -3.737 0.051
C -0.188 -1.501 -1.403
C -4.062 -2.663 0.131
H -0.903 3.400 0.914
H -3.334 -0.290 -0.983
C 1.488 0.489 0.083
C 1.137 -1.081 -1.937
C 1.631 1.761 0.477
H 0.968 -0.205 0.736
C -0.397 -2.775 -0.882
H -4.137 -2.395 1.186
H 3.200 2.599 2.987
H 2.327 -2.062 -0.355
C -1.647 -3.153 -0.401
H 1.181 -0.987 -3.015
H 0.551 4.410 0.769
C -2.723 -2.269 -0.424
H -1.786 -4.150 -0.002
H 2.145 2.467 -0.175
C -0.026 3.771 1.441

Frequencies (harmonic, cm-1): 18, 20, 30, 37, 72, 96, 117, 160, 187, 199, 213, 226, 273, 278, 324, 331, 346, 395, 414, 424, 476, 516, 585, 650, 687, 692, 721, 734, 788, 804, 816, 832, 840, 844, 853, 869, 890, 926, 932, 964, 967, 985, 1000, 1001, 1016, 1039, 1064, 1067, 1077, 1129, 1131, 1165, 1191, 1200, 1238, 1244, 1263, 1312, 1313, 1320, 1329, 1337, 1386, 1410, 1417, 1436, 1466, 1468, 1476, 1482, 1494, 1497, 1501, 1559, 1618, 1666, 1671, 3022, 3024, 3038, 3089, 3105, 3109, 3110, 3126, 3127, 3128, 3139, 3142, 3147, 3166, 3168, 3168, 3183, 3187, 3235
Zero-point energy: 7.869 eV
Entropy at 298.15 K (vibrations below 60 cm^-1 counted as 60): 548.8 J/(mol K)
Rotational constants (GHz): 0.756, 0.273, 0.222

## Cc1ccc([C@@H]2C[C@@H]2/C=C\P(C)C)cc1, C14H19P

34
Cc1ccc([C@@H]2C[C@@H]2/C=C\P(C)C)cc1 C14H19P
C 0.803 -1.352 3.445
C 0.510 0.971 -2.037
H -0.425 -0.006 5.898
H 1.282 0.231 5.546
H 1.309 0.773 -4.974
C 0.082 -0.222 3.821
H 0.118 1.892 -5.643
H 1.313 0.007 -0.367
H 0.110 1.483 5.131
C 0.608 -1.948 2.203
H 1.180 -2.825 1.931
C -0.843 0.298 2.914
H 1.117 1.852 -1.837
H 1.582 -2.491 -0.435
H -1.747 0.135 0.976
C -0.315 -1.428 1.299
H 1.229 2.440 -4.371
C 0.585 -2.610 -0.836
H 1.531 -1.770 4.129
C 0.276 0.408 5.172
C -0.101 -1.347 -1.307
P -0.588 1.039 -3.480
H 0.425 -3.514 -1.404
H -0.765 -1.440 -2.154
H -1.491 -2.572 -0.132
H -1.942 2.981 -4.022
C 0.639 1.596 -4.732
C -0.546 -2.053 -0.034
H -1.406 1.184 3.178
H -2.083 2.560 -2.314
C 0.626 -0.074 -1.205
H -0.648 3.429 -2.892
C -1.039 -0.294 1.674
C -1.384 2.663 -3.142

Frequencies (harmonic, cm-1): 17, 22, 28, 34, 55, 108, 122, 162, 191, 205, 216, 225, 276, 281, 295, 339, 358, 415, 448, 472, 499, 564, 601, 652, 684, 690, 719, 723, 734, 762, 813, 830, 838, 846, 855, 866, 891, 924, 931, 964, 968, 986, 995, 1002, 1014, 1039, 1064, 1065, 1076, 1128, 1135, 1142, 1190, 1200, 1239, 1245, 1270, 1312, 1313, 1326, 1336, 1340, 1402, 1417, 1422, 1436, 1466, 1467, 1476, 1481, 1494, 1497, 1501, 1558, 1617, 1660, 1665, 3022, 3024, 3038, 3099, 3104, 3110, 3110, 3126, 3128, 3128, 3138, 3140, 3146, 3166, 3167, 3183, 3187, 3188, 3233
Zero-point energy: 7.875 eV
Entropy at 298.15 K (vibrations below 60 cm^-1 counted as 60): 546.5 J/(mol K)
Rotational constants (GHz): 1.043, 0.232, 0.205

## Cc1ccc([C@@H]2C[C@H]2/C=C/P(C)C)cc1, C14H19P

34
Cc1ccc([C@@H]2C[C@H]2/C=C/P(C)C)cc1 C14H19P
H -1.135 1.488 1.202
H 0.230 -4.801 3.763
H 3.266 1.814 -3.274
C -1.654 -2.513 3.047
C -2.364 0.396 -0.250
H -0.060 2.532 -5.168
H 3.245 2.940 -1.902
C 0.002 -3.905 4.341
H 1.687 -2.082 3.229
H -0.829 -4.141 5.004
C -1.966 -1.466 2.184
H -2.996 -1.291 1.905
H 1.443 1.592 -5.079
C 0.350 -0.873 2.075
C 0.552 1.556 -2.340
H -2.893 -0.542 -0.329
H 1.138 -0.235 1.695
H -2.446 -3.146 3.427
H -0.789 2.543 -1.074
H 0.961 0.597 -2.657
C -1.282 0.503 0.774
C -0.339 -2.756 3.435
H 0.873 -3.676 4.953
H 1.484 3.309 -5.523
C 0.658 -1.916 2.937
H 3.495 3.553 -3.538
H -2.952 1.276 -0.467
C -0.919 0.401 -0.695
H -0.514 -0.553 -1.006
C 2.963 2.809 -2.945
C -0.969 -0.633 1.684
C 0.992 2.568 -4.893
C -0.383 1.582 -1.382
P 1.151 3.070 -3.130

Frequencies (harmonic, cm-1): 5, 23, 25, 42, 59, 97, 110, 154, 185, 197, 214, 219, 261, 277, 299, 333, 366, 386, 413, 426, 467, 504, 548, 649, 688, 702, 722, 732, 787, 798, 819, 833, 837, 854, 871, 889, 908, 930, 949, 965, 967, 982, 986, 997, 1011, 1041, 1065, 1070, 1105, 1114, 1130, 1160, 1199, 1208, 1238, 1245, 1256, 1312, 1313, 1316, 1329, 1337, 1346, 1417, 1426, 1439, 1466, 1467, 1476, 1482, 1496, 1497, 1501, 1559, 1618, 1666, 1671, 3023, 3025, 3038, 3092, 3105, 3110, 3111, 3122, 3127, 3128, 3130, 3142, 3145, 3165, 3167, 3169, 3182, 3188, 3236
Zero-point energy: 7.864 eV
Entropy at 298.15 K (vibrations below 60 cm^-1 counted as 60): 553.3 J/(mol K)
Rotational constants (GHz): 1.374, 0.171, 0.158

## Cc1ccc([C@@H]2C[C@H]2/C=C\P(C)C)cc1, C14H19P

34
Cc1ccc([C@@H]2C[C@H]2/C=C\P(C)C)cc1 C14H19P
C -0.218 -1.771 2.352
H -4.654 1.887 -0.793
H -0.870 0.908 -0.779
H -1.747 1.439 -2.216
H 3.779 1.871 -0.080
H -2.467 -0.264 2.868
H -4.154 0.534 1.363
H -2.087 2.194 -0.641
C -4.613 0.928 -1.312
H 5.065 -0.827 -2.225
C 0.254 -0.446 1.826
C 3.481 -0.040 -1.003
C -2.327 -0.386 1.798
H 2.912 -1.997 -1.673
H 5.336 0.823 -1.662
H 0.171 0.388 2.510
H -5.504 0.351 -1.069
C 1.665 -1.345 -0.061
H 0.297 -2.657 2.009
C 2.150 0.821 0.830
C -1.077 -1.032 1.369
H -4.610 1.107 -2.386
C 3.188 0.964 -0.084
C -3.261 0.073 0.953
H 1.942 1.616 1.534
P -3.115 -0.032 -0.857
H -1.071 -1.406 0.351
H 4.186 0.509 -2.956
C -1.835 1.260 -1.144
H 1.083 -2.258 -0.072
C 2.702 -1.198 -0.973
C 1.371 -0.335 0.858
H -0.556 -1.805 3.378
C 4.580 0.125 -2.014

Frequencies (harmonic, cm-1): 13, 20, 40, 42, 55, 102, 135, 166, 195, 204, 216, 229, 257, 273, 309, 320, 374, 410, 414, 480, 523, 535, 571, 649, 671, 694, 717, 726, 729, 743, 822, 825, 832, 848, 864, 880, 895, 925, 950, 962, 970, 975, 981, 985, 1008, 1039, 1064, 1066, 1092, 1110, 1132, 1136, 1204, 1212, 1241, 1245, 1254, 1311, 1314, 1326, 1333, 1344, 1386, 1417, 1428, 1451, 1466, 1468, 1478, 1482, 1496, 1497, 1504, 1560, 1620, 1646, 1667, 3024, 3028, 3037, 3103, 3114, 3116, 3122, 3123, 3126, 3128, 3137, 3143, 3148, 3161, 3164, 3166, 3180, 3183, 3230
Zero-point energy: 7.870 eV
Entropy at 298.15 K (vibrations below 60 cm^-1 counted as 60): 546.5 J/(mol K)
Rotational constants (GHz): 0.893, 0.271, 0.232